## Computed bond dissociation enthalpies (isolated molecules, 298.15 K, from a machine-learned potential, ±0.02 eV)

### C#CC1CCCC(F)C(CCO)CC1

bond	radicals formed	bond dissociation enthalpy (eV)
C-H	[C]#CC1CCCC(F)C(CCO)CC1 + [H] (hydrogen atom)	5.819
C-C	[C]#C + OCCC1CC[CH]CCCC1F	5.271
C-F	C#CC1CCC[CH]C(CCO)CC1 + [F] (fluorine atom)	4.878
O-H	C#CC1CCCC(F)C(CC[O])CC1 + [H] (hydrogen atom)	4.573
C-H	C#CC1CCCC(F)C([CH]CO)CC1 + [H] (hydrogen atom)	4.326
C-H	C#CC1CC[CH]C(F)C(CCO)CC1 + [H] (hydrogen atom)	4.200
C-H	C#CC1CCC[C](F)C(CCO)CC1 + [H] (hydrogen atom)	4.193
C-H	C#CC1[CH]CCC(F)C(CCO)CC1 + [H] (hydrogen atom)	4.171
C-H	C#CC1CCCC(F)C(C[CH]O)CC1 + [H] (hydrogen atom)	4.160
C-H	C#CC1C[CH]CC(F)C(CCO)CC1 + [H] (hydrogen atom)	4.153
C-H	C#CC1[CH]CC(CCO)C(F)CCC1 + [H] (hydrogen atom)	4.141
C-H	C#CC1CCCC(F)[C](CCO)CC1 + [H] (hydrogen atom)	4.133
C-H	C#CC1C[CH]C(CCO)C(F)CCC1 + [H] (hydrogen atom)	4.100
C-O	C#CC1CCCC(F)C(C[CH2])CC1 + [OH] (hydroxyl radical)	4.083
C-C	C#CC1CCCC(F)C([CH2])CC1 + [CH2]O	3.768
C-C	C#CC1CC[CH]C(F)CCC1 + [CH2]CO	3.721
C-H	C#C[C]1CCCC(F)C(CCO)CC1 + [H] (hydrogen atom)	3.612

### C#CC1CCCC(N)(O)C1OCC

bond	radicals formed	bond dissociation enthalpy (eV)
C-H	[C]#CC1CCCC(N)(O)C1OCC + [H] (hydrogen atom)	5.767
C-C	[C]#C + CCOC1[CH]CCCC1(N)O	5.408
O-H	C#CC1CCCC(N)([O])C1OCC + [H] (hydrogen atom)	4.628
N-H	C#CC1CCCC([NH])(O)C1OCC + [H] (hydrogen atom)	4.460
C-H	C#CC1CCCC(N)(O)C1OC[CH2] + [H] (hydrogen atom)	4.449
C-H	C#CC1CC[CH]C(N)(O)C1OCC + [H] (hydrogen atom)	4.394
C-H	C#CC1CCCC(N)(O)[C]1OCC + [H] (hydrogen atom)	4.363
C-H	C#CC1C[CH]CC(N)(O)C1OCC + [H] (hydrogen atom)	4.340
C-H	C#CC1[CH]CCC(N)(O)C1OCC + [H] (hydrogen atom)	4.333
C-O	C#CC1CCC[C](N)C1OCC + [OH] (hydroxyl radical)	4.182
C-H	C#CC1CCCC(N)(O)C1O[CH]C + [H] (hydrogen atom)	4.124
C-O	C#CC1[CH]C(N)(O)CCC1 + CC[O]	3.916
C-N	C#CC1CCC[C](O)C1OCC + [NH2] (amino radical)	3.875
C-C	C#CC1CCCC(N)(O)C1O[CH2] + [CH3] (methyl radical)	3.812
C-H	C#C[C]1CCCC(N)(O)C1OCC + [H] (hydrogen atom)	3.798
C-O	C#CC1CCCC(N)(O)C1[O] + [CH2]C (ethyl radical)	3.785

### C#CC1CCCC(OCC)C1

bond	radicals formed	bond dissociation enthalpy (eV)
C-H	[C]#CC1CCCC(OCC)C1 + [H] (hydrogen atom)	5.766
C-C	[C]#C + CCOC1C[CH]CCC1	5.394
C-H	C#CC1CCCC(OC[CH2])C1 + [H] (hydrogen atom)	4.444
C-H	C#CC1[CH]C(OCC)CCC1 + [H] (hydrogen atom)	4.350
C-H	C#CC1[CH]CCC(OCC)C1 + [H] (hydrogen atom)	4.338
C-H	C#CC1CC[CH]C(OCC)C1 + [H] (hydrogen atom)	4.321
C-H	C#CC1C[CH]CC(OCC)C1 + [H] (hydrogen atom)	4.307
C-H	C#CC1CCC[C](OCC)C1 + [H] (hydrogen atom)	4.133
C-H	C#CC1CCCC(O[CH]C)C1 + [H] (hydrogen atom)	4.084
C-H	C#C[C]1CCCC(OCC)C1 + [H] (hydrogen atom)	3.789
C-O	C#CC1C[CH]CCC1 + CC[O]	3.765
C-C	C#CC1CCCC(O[CH2])C1 + [CH3] (methyl radical)	3.752
C-O	C#CC1CCCC([O])C1 + [CH2]C (ethyl radical)	3.744

### C#CC1CCCC1(C)NC(C)=O

bond	radicals formed	bond dissociation enthalpy (eV)
C-H	[C]#CC1CCCC1(C)NC(C)=O + [H] (hydrogen atom)	5.765
C-C	[C]#C + CC(=O)NC1(C)[CH]CCC1	5.385
N-H	C#CC1CCCC1(C)[N]C(C)=O + [H] (hydrogen atom)	4.703
C-H	C#CC1CCCC1([CH2])NC(C)=O + [H] (hydrogen atom)	4.471
C-H	C#CC1CCCC1(C)NC([CH2])=O + [H] (hydrogen atom)	4.264
C-H	C#CC1CC[CH]C1(C)NC(C)=O + [H] (hydrogen atom)	4.252
C-H	C#CC1[CH]CCC1(C)NC(C)=O + [H] (hydrogen atom)	4.228
C-H	C#CC1C[CH]CC1(C)NC(C)=O + [H] (hydrogen atom)	4.199
C-N	C#CC1CCCC1(C)[NH] + C[C]=O (acetyl radical)	4.187
C-N	C#CC1CCC[C]1C + CC([NH])=O	4.094
C-C	C#CC1CCCC1(C)N[C]=O + [CH3] (methyl radical)	3.789
C-H	C#C[C]1CCCC1(C)NC(C)=O + [H] (hydrogen atom)	3.744
C-C	C#CC1CCC[C]1NC(C)=O + [CH3] (methyl radical)	3.626